Geometry, calculated (isolated molecules, Å, at the energy minimum):

O=[N+]([O-])/C(C[SiH3])=N/O, C2H6N2O3Si:

14
O=[N+]([O-])/C(C[SiH3])=N/O C2H6N2O3Si
H -0.36 1.74 1.68
O -2.26 0.27 -0.43
O 1.66 -1.83 -0.07
H 1.74 0.57 1.77
O -0.12 -3.06 -0.17
N -1.58 -0.93 -0.27
C 0.41 0.50 -0.65
C -0.33 -0.75 -0.40
N 0.46 -2.00 -0.20
H -0.22 1.15 -1.25
H 1.33 0.28 -1.20
H 1.57 2.65 0.57
Si 0.87 1.41 0.94
H -3.17 0.00 -0.32

Rotational constants (GHz): 2.104, 1.450, 0.937

O=[N+]([O-])/C(Cc1ccc(Cl)cc1)=N/O, C8H7ClN2O3:

21
O=[N+]([O-])/C(Cc1ccc(Cl)cc1)=N/O C8H7ClN2O3
C 0.03 -0.73 -1.26
Cl 3.73 -2.05 -1.91
N -0.89 0.58 2.52
O -0.08 1.49 2.62
N -2.66 -0.18 1.27
C 2.62 -0.01 -0.54
O -1.15 -0.23 3.38
C 2.39 -1.12 -1.35
C -0.94 1.18 0.05
H -1.70 1.28 -0.72
C 0.24 0.39 -0.45
C 1.10 -1.48 -1.72
H 1.71 1.59 0.55
C 1.54 0.73 -0.09
C -1.59 0.50 1.21
H -4.07 -0.75 0.22
H -0.98 -1.01 -1.54
O -3.28 -0.25 0.03
H 3.63 0.25 -0.27
H 0.95 -2.34 -2.35
H -0.63 2.17 0.37

Rotational constants (GHz): 1.185, 0.310, 0.276

O=[N+]([O-])/C(Cc1ccc(Cl)cc1)=N\O, C8H7ClN2O3:

21
O=[N+]([O-])/C(Cc1ccc(Cl)cc1)=N\O C8H7ClN2O3
C -0.71 0.37 0.03
H 0.33 2.17 0.55
C -1.44 -0.71 0.52
O 1.98 -1.69 -0.42
N 1.89 0.61 -2.30
H -1.80 -1.47 -0.16
Cl -1.60 0.03 4.43
H -0.17 1.99 2.97
H -1.10 -0.10 -2.03
O 3.06 -0.11 -2.50
C -0.52 1.24 2.28
C -0.38 0.47 -1.44
H -0.39 1.50 -1.78
C -1.25 0.16 2.74
C -1.72 -0.82 1.88
C 0.98 -0.07 -1.73
H -2.29 -1.66 2.26
H 3.62 0.53 -2.95
O 0.55 -2.30 -1.94
N 1.21 -1.47 -1.33
C -0.25 1.34 0.92

Rotational constants (GHz): 1.432, 0.292, 0.280

O=[N+]([O-])C/C(=N\O)B(O)O, C2H5BN2O5:

15
O=[N+]([O-])C/C(=N\O)B(O)O C2H5BN2O5
B 0.90 -0.59 1.33
N 0.98 1.12 -0.37
O -2.67 0.11 -1.80
H 0.70 -2.08 2.55
H -0.95 -1.57 -0.47
O 0.47 1.63 -1.56
C -0.67 -0.60 -0.86
N -1.93 0.22 -0.84
C 0.40 0.03 -0.03
O -2.15 0.89 0.15
H -0.39 -0.68 -1.91
H 2.13 0.84 1.69
O 1.85 0.02 2.08
H 0.97 2.44 -1.68
O 0.35 -1.77 1.71

Rotational constants (GHz): 2.068, 0.931, 0.740